# Calculated proton affinities (gas phase, 298.15 K, machine-learned potential, ±0.6 kcal/mol)

## CSc1cncc(CO)c1

ion formed: atom; proton affinity (kcal/mol)
CSc1c[nH+]cc(CO)c1: N; 228.5
C[SH+]c1cncc(CO)c1: S; 198.8
CSc1cncc(C[OH2+])c1: O; 187.3

## COc1ccc2c(S(C)(=O)=O)c[nH]c2c1

COc1ccc2c(S(C)(=O)=[OH+])c[nH]c2c1: O; 206.5
C[OH+]c1ccc2c(S(C)(=O)=O)c[nH]c2c1: O; 187.7